## Computed conformers (isolated molecules, atoms numbered as in the SMILES, hydrogens last, ±0.4 kJ/mol)

### FC(F)(F)C1(Oc2cnon2)CC1

conformer: shape | relative energy (kJ/mol)
1: F1-C2-C5-O6 58°; C2-C5-O6-C7 -90°; C5-O6-C7-C8 177° | 0.0
2: F1-C2-C5-O6 -179°; C2-C5-O6-C7 -93°; C5-O6-C7-C8 15° | 6.4

### NNc1cccnc1NO

1: H11-N1-N2-C3 -82°; N1-N2-C3-C4 16°; N7-C8-N9-O10 7°; C8-N9-O10-H18 1°; hydrogen bond O10-H···N7 1.91 Å | 0.0
2: H11-N1-N2-C3 -151°; N1-N2-C3-C4 14°; N7-C8-N9-O10 5°; C8-N9-O10-H18 2°; hydrogen bond O10-H···N7 1.90 Å | 0.8
3: H11-N1-N2-C3 -158°; N1-N2-C3-C4 -130°; N7-C8-N9-O10 14°; C8-N9-O10-H18 -9°; hydrogen bond O10-H···N7 1.90 Å | 7.4
4: H11-N1-N2-C3 -95°; N1-N2-C3-C4 -16°; N7-C8-N9-O10 128°; C8-N9-O10-H18 144°; hydrogen bond N2-H···O10 2.09 Å | 8.6
5: H11-N1-N2-C3 -38°; N1-N2-C3-C4 -25°; N7-C8-N9-O10 4°; C8-N9-O10-H18 2°; hydrogen bond O10-H···N7 1.88 Å | 12.1

### C1CCN[C@H](OC[C@H]2CCCCN2)CC1

1: N4-C5-O6-C7 61°; C5-O6-C7-C8 175°; O6-C7-C8-C9 57°; C7 on C8 axial | 0.0
2: N4-C5-O6-C7 72°; C5-O6-C7-C8 -170°; O6-C7-C8-C9 60°; C7 on C8 equatorial | 4.0
3: N4-C5-O6-C7 78°; C5-O6-C7-C8 -71°; O6-C7-C8-C9 -173°; C7 on C8 equatorial; hydrogen bond N4-H···N13 2.29 Å | 5.9
4: N4-C5-O6-C7 76°; C5-O6-C7-C8 92°; O6-C7-C8-C9 57°; C7 on C8 equatorial | 7.9
5: N4-C5-O6-C7 -77°; C5-O6-C7-C8 81°; O6-C7-C8-C9 54°; C7 on C8 equatorial | 10.2

### C=C[C@H](F)CCN

1: C1-C2-C3-F4 4°; C2-C3-C5-C6 -172°; C3-C5-C6-N7 66°; C5-C6-N7-H16 74° | 0.0
2: C1-C2-C3-F4 -128°; C2-C3-C5-C6 -68°; C3-C5-C6-N7 -61°; C5-C6-N7-H16 176° | 1.3
3: C1-C2-C3-F4 -123°; C2-C3-C5-C6 173°; C3-C5-C6-N7 57°; C5-C6-N7-H16 163° | 1.6
4: C1-C2-C3-F4 7°; C2-C3-C5-C6 -58°; C3-C5-C6-N7 -55°; C5-C6-N7-H16 178° | 3.2
5: C1-C2-C3-F4 3°; C2-C3-C5-C6 -178°; C3-C5-C6-N7 179°; C5-C6-N7-H16 174° | 3.7

### CC(C)[Si](C)(C)[C@H]1Cc2ncnnc2[C@H](N(N)B(O)O)C1

1: C1-C2-Si4-C5 68°; C2-Si4-C7-C8 -178°; C14-C15-N16-N17 -49°; C15-N16-N17-H40 -63°; C15-N16-B18-O19 -174° | 0.0
2: C1-C2-Si4-C5 -84°; C2-Si4-C7-C8 -69°; C14-C15-N16-N17 -92°; C15-N16-N17-H40 66°; C15-N16-B18-O19 -9°; hydrogen bond O19-H···N13 2.08 Å | 16.2
3: C1-C2-Si4-C5 176°; C2-Si4-C7-C8 -82°; C14-C15-N16-N17 -55°; C15-N16-N17-H40 -129°; C15-N16-B18-O19 -168° | 19.5
4: C1-C2-Si4-C5 60°; C2-Si4-C7-C8 -44°; C14-C15-N16-N17 -48°; C15-N16-N17-H40 -130°; C15-N16-B18-O19 -170° | 20.3
5: C1-C2-Si4-C5 -64°; C2-Si4-C7-C8 51°; C14-C15-N16-N17 153°; C15-N16-N17-H40 -60°; C15-N16-B18-O19 172° | 28.7

### O=S(=O)(c1ccc2ccccc2c1)c1cnno1

1: O1-S2-C4-C5 27°; O1-S2-C14-C15 2° | 0.0
2: O1-S2-C4-C5 -167°; O1-S2-C14-C15 0° | 0.2
3: O1-S2-C4-C5 32°; O1-S2-C14-C15 127° | 0.3